**Enthalpies of isomers of C8H13F3N2O2S, computed (isolated molecules, 298.15 K, ±1.1 kJ/mol)**

isomer: ΔH relative to the lowest isomer listed (kJ/mol)
CN(C)[C@@H]1CO[C@H](C=O)N(C(F)(F)F)[C@H]1S: 14
CN(C)[C@@H]1CO[C@@H](C=O)N(C(F)(F)F)[C@H]1S: 12
CN(C)[C@@H]1CO[C@@H](C=O)N(C(F)(F)F)[C@@H]1S: 10
CN(C)[C@@H]1CO[C@H](C=O)N(C(F)(F)F)[C@@H]1S: 0